**Reaction energies, calculated (isolated molecules, 298.15 K, ±0.04 eV)**

reaction: type | ΔH (eV) | ΔG (eV)
- Oc1ccc2ccc(Br)cc2n1 + ClCl = Oc1ccc2ccc(Br)c(Cl)c2n1 + Cl: chlorination of the aromatic ring | -1.113 | -1.087
- Oc1ccc2ccc(Br)cc2n1 + Cl = Oc1ccc2ccc(Cl)cc2n1 + Br: exchange of bromine for chlorine | 0.045 | 0.045
- Oc1ccc2ccc(Br)cc2n1 + ClCl = Oc1cc(Cl)c2ccc(Br)cc2n1 + Cl: chlorination of the aromatic ring | -1.247 | -1.224
- Oc1ccc2ccc(Br)cc2n1 + O[N+](=O)[O-] = O=[N+]([O-])c1cc2ccc(O)nc2cc1Br + O: nitration of the aromatic ring with nitric acid | -0.995 | -0.938
- Oc1ccc2ccc(Br)nc2c1 + ClCl = Oc1ccc2cc(Cl)c(Br)nc2c1 + Cl: chlorination of the aromatic ring | -1.131 | -1.108
- Oc1ccc2ccc(Br)nc2c1 + Cl = Oc1ccc2ccc(Cl)nc2c1 + Br: exchange of bromine for chlorine | 0.026 | 0.026
- Oc1ccc2ccc(Br)nc2c1 + ClCl = Oc1cc(Cl)c2ccc(Br)nc2c1 + Cl: chlorination of the aromatic ring | -1.239 | -1.216
- Oc1ccc2ccc(Br)nc2c1 + O[N+](=O)[O-] = O=[N+]([O-])c1cc(O)cc2nc(Br)ccc12 + O: nitration of the aromatic ring with nitric acid | -1.102 | -1.041
- Oc1ccc2ccc(C(F)(F)F)nc2c1 + ClCl = Oc1cc2nc(C(F)(F)F)ccc2cc1Cl + Cl: chlorination of the aromatic ring | -1.255 | -1.225
- Oc1ccc2ccc(C(F)(F)F)nc2c1 + O[N+](=O)[O-] = O=[N+]([O-])c1cc(C(F)(F)F)nc2cc(O)ccc12 + O: nitration of the aromatic ring with nitric acid | -1.029 | -0.969
- Oc1ccc2ccc(C(F)(F)F)nc2c1 + O[N+](=O)[O-] = O=[N+]([O-])c1c(O)ccc2ccc(C(F)(F)F)nc12 + O: nitration of the aromatic ring with nitric acid | -1.103 | -1.018
- Oc1ccc2ccc(C(F)(F)F)nc2c1 + C = Cc1ccc2ccc(O)cc2n1 + FC(F)F: exchange of groups with methane | 0.081 | -0.026
- Oc1ccc2ccc(Cc3ccccc3)nc2c1 + ClCl = Oc1ccc2ccc(C(Cl)c3ccccc3)nc2c1 + Cl: chlorination of a saturated carbon | -1.208 | -1.177
- Oc1ccc2ccc(Cc3ccccc3)nc2c1 + C = Cc1ccc2ccc(O)cc2n1 + Cc1ccccc1: exchange of groups with methane | 0.123 | -0.053
- Oc1ccc2ccc(Cc3ccccc3)nc2c1 + O[N+](=O)[O-] = O=[N+]([O-])c1cc(Cc2ccccc2)nc2cc(O)ccc12 + O: nitration of the aromatic ring with nitric acid | -1.119 | -1.053
- Oc1ccc2ccc(Cc3ccccc3)nc2c1 + ClCl = Oc1cc(Cl)c2ccc(Cc3ccccc3)nc2c1 + Cl: chlorination of the aromatic ring | -1.256 | -1.226